**Calculated electron affinities of radicals (gas phase, 298.15 K, ±1.8 kJ/mol)**

{"radical": "NC(=O)[C](O)C[N+](=O)[O-]", "anion": "NC(=O)[C-](O)C[N+](=O)[O-]", "electron_affinity_kj_per_mol": 176}
{"radical": "NC(=O)[CH]C(N)O", "anion": "NC(=O)[CH-]C(N)O", "electron_affinity_kj_per_mol": 194}
{"radical": "[NH]C(O)CC(N)=O", "anion": "[NH-]C(O)CC(N)=O", "electron_affinity_kj_per_mol": 208}
{"radical": "NC(=O)[CH]C(O)F", "anion": "NC(=O)[CH-]C(O)F", "electron_affinity_kj_per_mol": 232}
{"radical": "NC(=O)CC(N)[O]", "anion": "NC(=O)CC(N)[O-]", "electron_affinity_kj_per_mol": 283}
{"radical": "NC(=O)C([O])C[N+](=O)[O-]", "anion": "NC(=O)C([O-])C[N+](=O)[O-]", "electron_affinity_kj_per_mol": 308}
{"radical": "[NH]C(=O)CC(N)O", "anion": "[NH-]C(=O)CC(N)O", "electron_affinity_kj_per_mol": 323}
{"radical": "NC(=O)CC([O])F", "anion": "NC(=O)CC([O-])F", "electron_affinity_kj_per_mol": 330}
{"radical": "[NH]C(=O)CC(O)F", "anion": "[NH-]C(=O)CC(O)F", "electron_affinity_kj_per_mol": 349}
{"radical": "[NH]C(=O)C(O)C[N+](=O)[O-]", "anion": "[NH-]C(=O)C(O)C[N+](=O)[O-]", "electron_affinity_kj_per_mol": 379}